Computed conformers (isolated molecules, atoms numbered as in the SMILES, hydrogens last, from a machine-learned potential, ±0.004 eV):

NC(=O)[C@H]1CC[C@@]2(NO)SCSC[C@@H]2C1:

conformer: shape, relative energy (eV)
1: H16-N1-C2-O3 9°; N1-C2-C4-C5 172°; C6-C7-N8-O9 61°; C7-N8-O9-H24 44°; C2 on C4 axial; N8 on C7 axial; S10 on C7 equatorial; C13 on C14 equatorial; C6 on C7 equatorial; N8 on C7 axial; C15 on C14 equatorial, 0.000
2: H16-N1-C2-O3 -170°; N1-C2-C4-C5 53°; C6-C7-N8-O9 41°; C7-N8-O9-H24 102°; C2 on C4 axial; N8 on C7 axial; S10 on C7 equatorial; C13 on C14 equatorial; C6 on C7 equatorial; N8 on C7 axial; C15 on C14 equatorial, 0.032
3: H16-N1-C2-O3 165°; N1-C2-C4-C5 -178°; C6-C7-N8-O9 44°; C7-N8-O9-H24 94°; C2 on C4 axial; N8 on C7 axial; S10 on C7 equatorial; C13 on C14 equatorial; C6 on C7 equatorial; N8 on C7 axial; C15 on C14 equatorial, 0.067
4: H16-N1-C2-O3 -10°; N1-C2-C4-C5 49°; C6-C7-N8-O9 172°; C7-N8-O9-H24 130°; C2 on C4 axial; N8 on C7 axial; S10 on C7 equatorial; C13 on C14 equatorial; C6 on C7 equatorial; N8 on C7 axial; C15 on C14 equatorial, 0.092
5: H16-N1-C2-O3 170°; N1-C2-C4-C5 165°; C6-C7-N8-O9 172°; C7-N8-O9-H24 -45°, 0.138

NC(=O)[C@H]1CC[C@]2(Oc3ccccc3)OCC[C@@H]12:

1: H19-N1-C2-O3 -168°; N1-C2-C4-C5 -178°; C6-C7-O8-C9 -55°; C7-O8-C9-C10 140°, 0.000
2: H19-N1-C2-O3 179°; N1-C2-C4-C5 -70°; C6-C7-O8-C9 -60°; C7-O8-C9-C10 147°, 0.015
3: H19-N1-C2-O3 176°; N1-C2-C4-C5 -66°; C6-C7-O8-C9 -63°; C7-O8-C9-C10 155°, 0.017
4: H19-N1-C2-O3 155°; N1-C2-C4-C5 -19°; C6-C7-O8-C9 -71°; C7-O8-C9-C10 172°, 0.048

NC(=O)[C@H]1CC[C@@]2(Oc3ccccc3)OCC[C@H]12:

1: H19-N1-C2-O3 -179°; N1-C2-C4-C5 126°; C6-C7-O8-C9 66°; C7-O8-C9-C10 -161°, 0.000
2: H19-N1-C2-O3 -10°; N1-C2-C4-C5 -60°; C6-C7-O8-C9 62°; C7-O8-C9-C10 -155°, 0.123

NC(=O)[C@H]1CC[C@@]2(Oc3ccccc3)OCC[C@@H]12:

1: H19-N1-C2-O3 174°; N1-C2-C4-C5 160°; C6-C7-O8-C9 54°; C7-O8-C9-C10 29°, 0.000
2: H19-N1-C2-O3 -4°; N1-C2-C4-C5 19°; C6-C7-O8-C9 51°; C7-O8-C9-C10 -147°, 0.024
3: H19-N1-C2-O3 8°; N1-C2-C4-C5 -63°; C6-C7-O8-C9 60°; C7-O8-C9-C10 -169°; hydrogen bond N1-H···O15 2.00 Å, 0.062
4: H19-N1-C2-O3 5°; N1-C2-C4-C5 146°; C6-C7-O8-C9 54°; C7-O8-C9-C10 30°, 0.067

NC(=O)[C@H]1CC[C@]23CCN[C@H]2N(/C=N/O)CS[C@H]3C1:

1: H20-N1-C2-O3 -175°; N1-C2-C4-C5 131°; C11-N12-C13-N14 5°; C13-N14-O15-H34 180°; C2 on C4 equatorial; C8 on C7 axial; C11 on C7 equatorial; S17 on C18 equatorial, 0.000
2: H20-N1-C2-O3 -175°; N1-C2-C4-C5 134°; C11-N12-C13-N14 -153°; C13-N14-O15-H34 -178°; C2 on C4 equatorial; C8 on C7 axial; C11 on C7 equatorial; S17 on C18 equatorial, 0.025
3: H20-N1-C2-O3 -1°; N1-C2-C4-C5 128°; C11-N12-C13-N14 -148°; C13-N14-O15-H34 -180°; C2 on C4 equatorial; C8 on C7 axial; C11 on C7 equatorial; S17 on C18 equatorial, 0.096
4: H20-N1-C2-O3 1°; N1-C2-C4-C5 119°; C11-N12-C13-N14 6°; C13-N14-O15-H34 178°; C2 on C4 equatorial; C8 on C7 axial; C11 on C7 equatorial; S17 on C18 equatorial; hydrogen bond N10-H···N14 2.15 Å, 0.098

NC(=O)[C@H]1CC[C@]23CCN[C@H]2N(/C=N\O)CS[C@H]3C1:

1: H20-N1-C2-O3 -6°; N1-C2-C4-C5 139°; C11-N12-C13-N14 -174°; C13-N14-O15-H34 178°; C2 on C4 equatorial; C8 on C7 axial; C11 on C7 equatorial; S17 on C18 equatorial, 0.000
2: H20-N1-C2-O3 4°; N1-C2-C4-C5 -120°; C11-N12-C13-N14 19°; C13-N14-O15-H34 179°; C2 on C4 equatorial; C8 on C7 axial; C11 on C7 equatorial; S17 on C18 equatorial, 0.019
3: H20-N1-C2-O3 2°; N1-C2-C4-C5 121°; C11-N12-C13-N14 -24°; C13-N14-O15-H34 -176°; C2 on C4 equatorial; C8 on C7 axial; C11 on C7 equatorial; S17 on C18 equatorial; hydrogen bond N10-H···O15 2.11 Å, 0.115